# Bonds broken and formed (computed, gas phase, 298.15 K, bond dissociation enthalpies in kJ/mol, ±2 kJ/mol)

CN(C)CC(=O)OO + chlorine, ClCl → hydrogen chloride, Cl + CN(C)C(Cl)C(=O)OO
Broken: H-C in CN(C)CC(=O)OO 334.4, Cl-Cl in chlorine, ClCl 242.0
Formed: H-Cl in hydrogen chloride, Cl 431.1, C-Cl in CN(C)C(Cl)C(=O)OO 271.8
ΔH = 576.4 - 702.9 = -126.5 kJ/mol

COC(=O)CC(=O)OO + ammonia, N → CON + O=CCC(=O)OO
Broken: O-C in COC(=O)CC(=O)OO 422.2, N-H in ammonia, N 448.6
Formed: O-N in CON 231.3, C-H in O=CCC(=O)OO 378.5
ΔH = 870.8 - 609.8 = 261.0 kJ/mol